Geometry and vibrations, computed (isolated molecules, Å, at the energy minimum):

COC(=O)[C@@]12CCCC[C@H]1[C@H](SC)SC2, C11H18O2S2:

33
COC(=O)[C@@]12CCCC[C@H]1[C@H](SC)SC2 C11H18O2S2
C -0.08 1.91 0.11
H -1.34 -1.60 3.72
H 3.68 1.45 -3.23
H 2.82 -0.03 -2.78
H 0.32 -1.74 -1.81
H -1.69 -0.44 -1.61
C 0.52 -1.77 -0.74
H -2.00 2.89 0.12
H 0.27 -2.75 -0.35
H -0.00 1.92 1.19
O -0.84 -2.05 1.75
C -2.34 0.76 0.06
H 2.17 0.57 0.96
H 1.93 1.50 -3.02
H -2.27 -1.39 -0.25
C 2.85 1.05 -2.66
H 0.45 0.66 -1.53
H 0.49 2.76 -0.27
S 3.17 1.45 -0.94
H -1.39 -3.31 3.22
H -1.60 2.14 -1.41
O 0.25 -0.18 2.30
C -0.23 -0.89 1.46
H 0.17 -2.49 3.51
C -0.25 -0.64 -0.05
C -0.85 -2.38 3.15
C 0.53 0.62 -0.43
H -3.37 0.84 -0.29
C -1.55 2.01 -0.32
H -2.38 0.68 1.15
C -1.70 -0.51 -0.52
S 2.28 -1.41 -0.40
C 1.99 0.38 -0.09

Vibrational wavenumbers, cm⁻¹: 41, 53, 84, 100, 131, 157, 161, 167, 173, 189, 210, 256, 271, 308, 339, 350, 368, 384, 412, 453, 496, 547, 576, 598, 708, 738, 743, 775, 800, 808, 838, 860, 880, 907, 953, 958, 973, 977, 986, 1036, 1073, 1092, 1106, 1114, 1138, 1142, 1159, 1180, 1185, 1212, 1223, 1230, 1250, 1267, 1287, 1296, 1342, 1347, 1352, 1366, 1372, 1386, 1388, 1400, 1476, 1476, 1485, 1493, 1494, 1495, 1496, 1500, 1508, 1510, 1784, 2996, 3015, 3022, 3029, 3038, 3055, 3056, 3066, 3080, 3082, 3097, 3099, 3110, 3127, 3138, 3144, 3149, 3179
Zero-point energy: 175.7 kcal/mol
Entropy at 298.15 K (vibrations below 60 cm^-1 counted as 60): 523.1 J/(mol K)
Rotational constants (GHz): 0.723, 0.402, 0.325

COC(=O)[C@@]12CCCC[C@@H]1CCSCC2, C12H20O2S:

35
COC(=O)[C@@]12CCCC[C@@H]1CCSCC2 C12H20O2S
C -2.42 -0.42 -0.41
H 0.32 2.37 0.48
H 0.17 -1.47 -3.89
H -0.37 1.01 2.28
S 2.48 1.79 2.09
H 1.25 -1.01 0.76
C 0.00 0.37 -0.27
C 0.22 0.09 2.28
H 1.58 0.63 3.88
H 2.24 -0.52 2.72
O -0.14 0.17 -2.65
H -2.26 -0.98 -1.33
H -1.70 1.36 0.54
C 2.28 1.51 0.31
H -2.84 -2.20 0.75
O 1.33 -1.16 -1.61
C 1.62 0.38 2.82
H -0.24 0.09 -4.66
H 2.91 2.28 -0.13
H 1.40 -0.19 -4.01
H -3.46 -0.07 -0.43
C 0.47 -0.32 -1.55
H -0.51 -2.36 -0.07
C -0.73 -1.77 0.83
H 2.70 0.55 0.02
C 0.33 -0.39 -3.88
H -0.27 -0.59 2.99
C -1.48 0.77 -0.36
H 0.84 2.13 -1.18
H -2.44 -0.79 1.71
C 0.84 1.67 -0.18
C -2.19 -1.33 0.79
H -1.63 1.43 -1.21
H -0.55 -2.43 1.68
C 0.25 -0.59 0.90

Vibrational wavenumbers, cm⁻¹: 44, 78, 103, 116, 149, 168, 173, 202, 231, 239, 269, 295, 322, 342, 372, 385, 410, 448, 467, 488, 542, 574, 644, 662, 710, 769, 774, 806, 830, 864, 871, 911, 916, 934, 948, 975, 988, 1010, 1044, 1054, 1063, 1072, 1102, 1120, 1137, 1160, 1169, 1186, 1196, 1200, 1215, 1235, 1242, 1273, 1284, 1295, 1308, 1322, 1332, 1343, 1364, 1367, 1373, 1384, 1392, 1407, 1412, 1472, 1476, 1478, 1482, 1485, 1495, 1496, 1500, 1503, 1508, 1512, 1773, 3018, 3024, 3025, 3030, 3031, 3034, 3038, 3054, 3063, 3063, 3071, 3076, 3077, 3082, 3082, 3094, 3098, 3105, 3144, 3177
Zero-point energy: 193.9 kcal/mol
Entropy at 298.15 K (vibrations below 60 cm^-1 counted as 60): 497.3 J/(mol K)
Rotational constants (GHz): 0.766, 0.453, 0.346